Relaxed molecules, computed positions (Å). Atoms in no particular order

atom,x (Å),y (Å),z (Å)
O1,0.721,-1.203,-0.655
C2,3.003,-0.812,0.866
H3,2.078,1.150,0.837
H4,3.355,-0.783,-0.163
H5,1.438,0.088,2.069
C6,0.689,-0.290,0.114
H7,2.719,-1.842,1.072
O8,-3.539,1.055,-0.938
N9,-1.455,0.242,-0.551
C10,-3.676,0.011,-1.912
H11,-3.564,-0.960,-1.436
N12,4.947,-0.111,2.471
O13,-0.356,0.556,0.298
C14,-2.377,1.086,-0.300
C15,4.097,-0.431,1.757
H16,-2.916,0.118,-2.682
C17,1.806,0.115,1.044
H18,-2.300,1.881,0.431
H19,-4.670,0.131,-2.324

SMILES: CO/C=N/OC(=O)CCC#N

---

atom,x (Å),y (Å),z (Å)
O1,1.455,2.418,-2.007
H2,-2.956,-1.039,2.441
H3,1.078,-1.997,2.532
O4,-2.460,-3.105,0.634
C5,-2.442,-1.871,2.913
C6,1.677,-0.418,1.182
C7,0.811,-1.382,1.685
F8,2.229,2.925,-4.029
O9,-0.785,-3.782,2.350
H10,-1.750,-1.530,3.677
C11,-0.771,-0.824,-0.064
H12,-1.278,0.560,-2.193
H13,-0.183,2.327,-3.300
H14,2.020,1.078,-0.302
S15,-1.544,-2.767,1.682
F16,1.144,4.415,-2.937
H17,-3.157,-2.576,3.332
H18,-1.720,-1.019,-0.544
F19,3.092,3.795,-2.258
C20,1.969,3.379,-2.805
H21,2.637,-0.261,1.652
C22,0.100,0.145,-0.575
C23,0.252,1.877,-2.421
C24,-0.413,-1.565,1.052
C25,-0.335,0.875,-1.767
C26,1.329,0.341,0.071

SMILES: CS(=O)(=O)c1cccc(/C=C\OC(F)(F)F)c1

---

atom,x (Å),y (Å),z (Å)
H1,2.442,-1.065,-0.897
C2,1.155,2.030,1.506
C3,-1.102,0.753,-0.081
H4,2.304,3.208,2.381
H5,-2.216,0.811,-1.991
C6,-1.920,0.141,-1.198
H7,-1.703,-0.867,-1.515
C8,-2.539,0.320,0.147
C9,0.498,-1.975,-0.949
H10,-0.955,1.819,-0.125
O11,2.251,2.251,2.270
C12,-0.010,0.009,0.571
H13,-3.257,1.112,0.289
H14,1.265,-0.223,-1.883
O15,0.001,-2.953,-1.459
H16,1.735,-0.033,1.738
H17,-0.971,-1.933,0.576
C18,1.621,-1.214,-1.598
O19,0.469,2.941,1.107
C20,0.980,0.588,1.278
H21,1.961,-1.752,-2.477
C22,0.011,-1.488,0.415
H23,0.691,-1.919,1.154
H24,-2.709,-0.565,0.742

SMILES: CC(=O)C/C(=C/C(=O)O)C1CC1

---

atom,x (Å),y (Å),z (Å)
C1,1.532,-1.422,-2.215
H2,0.471,-2.057,0.801
C3,0.421,-1.186,0.157
C4,-1.768,2.316,1.742
C5,-1.477,1.031,2.434
C6,-0.797,-0.006,1.919
H7,1.960,-0.684,-4.141
H8,1.752,-2.433,-4.048
H9,-0.248,0.785,-0.052
H10,3.227,-1.689,-3.435
C11,-0.198,-0.076,0.602
C12,1.019,-1.297,-1.127
F13,-1.463,3.377,2.590
H14,-1.187,2.447,0.832
H15,-0.684,-0.892,2.533
H16,-2.829,2.401,1.501
H17,-1.880,0.951,3.435
C18,2.150,-1.563,-3.528

SMILES: CC#C/C=C/C=C\CF

---

atom,x (Å),y (Å),z (Å)
O1,-1.492,0.824,-1.014
O2,-0.591,-0.849,0.189
C3,0.945,2.264,-0.633
H4,-2.636,-1.055,0.479
C5,-0.573,0.369,-0.388
H6,0.245,-2.619,1.195
N7,-0.508,-3.279,1.170
H8,-0.406,-4.188,1.581
O9,2.278,4.154,-0.945
H10,-2.031,-1.675,-1.056
H11,3.139,4.534,-0.729
O12,3.150,2.475,0.265
H13,1.472,0.538,0.447
C14,-1.810,-1.579,0.004
C15,-1.694,-2.962,0.609
H16,0.199,2.777,-1.220
O17,-2.649,-3.710,0.558
C18,2.240,2.937,-0.373
C19,0.720,1.047,-0.139

SMILES: NC(=O)COC(=O)/C=C/C(=O)O

---

atom,x (Å),y (Å),z (Å)
C1,0.561,-0.407,-0.765
H2,-0.142,2.354,-4.250
H3,-0.453,-2.111,1.266
C4,-0.334,0.007,1.568
C5,-1.110,-2.813,3.701
C6,0.432,1.320,-2.458
C7,-0.433,1.715,-0.231
H8,1.284,-0.620,-2.771
H9,-1.382,-3.014,4.727
H10,1.561,2.500,-3.844
H11,1.092,-1.532,1.852
H12,0.861,-1.408,-0.488
H13,0.951,0.993,-4.518
C14,-0.056,0.429,0.163
H15,-0.915,2.355,0.495
C16,0.009,-1.416,1.970
O17,-0.814,0.786,2.367
H18,-0.097,-1.034,4.135
C19,-0.402,-1.736,3.371
C20,0.802,0.038,-2.061
C21,0.714,1.815,-3.846
H22,-0.495,3.148,-1.816
H23,-1.443,-3.520,2.951
C24,-0.194,2.151,-1.523

SMILES: C=CCC(=O)c1ccc(C)cc1

---

atom,x (Å),y (Å),z (Å)
O1,-0.729,-0.562,2.113
C2,-0.845,1.766,-0.225
C3,-0.029,-0.852,1.182
C4,-1.646,2.848,-0.563
H5,1.424,0.220,-1.000
F6,2.352,0.697,1.336
H7,-4.092,1.438,-2.153
C8,1.384,-1.458,1.291
C9,0.967,-0.769,-1.007
H10,0.067,1.927,0.337
C11,1.792,-1.745,-0.158
H12,0.876,-1.090,-2.042
H13,-0.950,-1.619,-0.542
C14,-3.162,1.513,-1.604
C15,2.318,-0.486,1.976
H16,-2.792,-0.601,-1.627
H17,2.863,-1.642,-0.318
C18,-1.238,0.487,-0.608
F19,3.572,-0.954,1.992
H20,1.520,-2.771,-0.404
C21,-0.390,-0.709,-0.298
F22,1.964,-0.250,3.234
H23,-1.358,3.849,-0.272
H24,1.351,-2.344,1.922
C25,-2.431,0.368,-1.310
N26,-2.790,2.742,-1.246

SMILES: O=C1[C@H](C(F)(F)F)CC[C@@H]1c1ccncc1

---

atom,x (Å),y (Å),z (Å)
H1,2.827,0.635,0.241
H2,-0.082,-0.381,2.223
H3,2.025,-0.927,0.178
H4,2.131,0.109,3.036
Cl5,1.767,0.371,-2.415
Si6,1.122,0.446,2.013
H7,0.753,1.870,2.147
C8,-0.380,0.026,-0.810
C9,-1.754,-1.665,-0.682
C10,-1.632,0.548,-0.861
H11,-3.608,-0.537,-0.784
C12,-2.533,-0.560,-0.777
H13,0.831,1.724,-0.753
C14,0.961,0.646,-0.812
C15,1.855,0.144,0.307
O16,-0.438,-1.329,-0.698
H17,-1.968,-2.714,-0.602
H18,-1.877,1.592,-0.950

SMILES: [SiH3]C[C@@H](Cl)c1ccco1